**Effects of one substituent (calculated, isolated molecules, 298.15 K, machine-learned potential, ±0.5 kcal/mol)**

Addition of hydrogen cyanide to the carbonyl group with C#N:

substituent: molecule; product; reaction enthalpy (kcal/mol)
fluoromethyl: O=C(CF)CC(F)(F)F; N#CC(O)(CF)CC(F)(F)F; -11.1
ethyl: CCC(=O)CC(F)(F)F; CCC(O)(C#N)CC(F)(F)F; -10.0
aminomethyl: NCC(=O)CC(F)(F)F; N#CC(O)(CN)CC(F)(F)F; -13.3
2-hydroxyethyl: O=C(CCO)CC(F)(F)F; N#CC(O)(CCO)CC(F)(F)F; -9.9
tert-butyl: CC(C)(C)C(=O)CC(F)(F)F; CC(C)(C)C(O)(C#N)CC(F)(F)F; -10.5
carboxy: O=C(O)C(=O)CC(F)(F)F; N#CC(O)(CC(F)(F)F)C(=O)O; -11.5
4-(trifluoromethyl)phenyl: O=C(CC(F)(F)F)c1ccc(C(F)(F)F)cc1; N#CC(O)(CC(F)(F)F)c1ccc(C(F)(F)F)cc1; -7.7
H: O=CCC(F)(F)F; N#CC(O)CC(F)(F)F; -12.8
cyanomethyl: N#CCC(=O)CC(F)(F)F; N#CCC(O)(C#N)CC(F)(F)F; -9.9
propargyl: C#CCC(=O)CC(F)(F)F; C#CCC(O)(C#N)CC(F)(F)F; -11.0
allyl: C=CCC(=O)CC(F)(F)F; C=CCC(O)(C#N)CC(F)(F)F; -11.6

Bond dissociation enthalpy:

substituent: molecule; product; bond dissociation enthalpy (kcal/mol)
isopropyl: CC(C)C(C)CC[N+](=O)[O-]; [CH2]C(C)C(C)C + [CH2][N+](=O)[O-]; 90.6
ethynyl: C#CC(C)CC[N+](=O)[O-]; C#CC([CH2])C + [CH2][N+](=O)[O-]; 92.4
cyano: CC(C#N)CC[N+](=O)[O-]; [CH2]C(C)C#N + [CH2][N+](=O)[O-]; 91.2
methyl: CC(C)CC[N+](=O)[O-]; [CH2]C(C)C + [CH2][N+](=O)[O-]; 91.2
dimethylphosphoryl: CC(CC[N+](=O)[O-])P(C)(C)=O; [CH2]C(C)P(C)(C)=O + [CH2][N+](=O)[O-]; 90.2
hydroxymethyl: CC(CO)CC[N+](=O)[O-]; [CH2]C(C)CO + [CH2][N+](=O)[O-]; 91.5
methoxycarbonyl: COC(=O)C(C)CC[N+](=O)[O-]; [CH2]C(C)C(=O)OC + [CH2][N+](=O)[O-]; 92.2
acetamido: CC(=O)NC(C)CC[N+](=O)[O-]; [CH2]C(C)NC(C)=O + [CH2][N+](=O)[O-]; 92.1
phenyl: CC(CC[N+](=O)[O-])c1ccccc1; [CH2]C(C)c1ccccc1 + [CH2][N+](=O)[O-]; 92.2
sulfooxy: CC(CC[N+](=O)[O-])OS(=O)(=O)O; [CH2]C(C)OS(=O)(=O)O + [CH2][N+](=O)[O-]; 94.4
methylsulfonyl: CC(CC[N+](=O)[O-])S(C)(=O)=O; [CH2]C(C)S(C)(=O)=O + [CH2][N+](=O)[O-]; 89.4
cyclopropyl: CC(CC[N+](=O)[O-])C1CC1; [CH2]C(C)C1CC1 + [CH2][N+](=O)[O-]; 91.8

aminomethyl: NCc1cc(O)n[nH]1; NCC1=CC(O)=N[N]1 + [H]; 98.0
cyano: N#Cc1cc(O)n[nH]1; N#CC1=CC(O)=N[N]1 + [H]; 98.8
nitro: O=[N+]([O-])c1cc(O)n[nH]1; O=[N+]([O-])C1=CC(O)=N[N]1 + [H]; 101.7
cyclopropyl: Oc1cc(C2CC2)[nH]n1; OC1=N[N]C(C2CC2)=C1 + [H]; 95.3
benzyl: Oc1cc(Cc2ccccc2)[nH]n1; OC1=N[N]C(Cc2ccccc2)=C1 + [H]; 96.9
bromo: Oc1cc(Br)[nH]n1; OC1=N[N]C(Br)=C1 + [H]; 96.7
acetamido: CC(=O)Nc1cc(O)n[nH]1; CC(=O)NC1=CC(O)=N[N]1 + [H]; 92.2
mercapto: Oc1cc(S)[nH]n1; OC1=N[N]C(S)=C1 + [H]; 93.2
trifluoromethyl: Oc1cc(C(F)(F)F)[nH]n1; OC1=N[N]C(C(F)(F)F)=C1 + [H]; 100.4
formyl: O=Cc1cc(O)n[nH]1; O=CC1=CC(O)=N[N]1 + [H]; 100.7
carboxy: O=C(O)c1cc(O)n[nH]1; O=C(O)C1=CC(O)=N[N]1 + [H]; 102.3
dihydroxyboryl: OB(O)c1cc(O)n[nH]1; OB(O)C1=CC(O)=N[N]1 + [H]; 98.5